# Bond dissociation enthalpy by substituent (computed, gas phase, 298.15 K, ±0.6 kcal/mol)

substituent      molecule                             product                                       bond dissociation enthalpy (kcal/mol)
amino            CC(=O)c1cccc(NC(=O)CN)c1             CC(=O)c1cccc(NC(=O)[CH]N)c1 + [H]             83.8
hydroxy          CC(=O)c1cccc(NC(=O)CO)c1             CC(=O)c1cccc(NC(=O)[CH]O)c1 + [H]             84.1
acetamido        CC(=O)NCC(=O)Nc1cccc(C(C)=O)c1       CC(=O)N[CH]C(=O)Nc1cccc(C(C)=O)c1 + [H]       85.4
vinyl            C=CCC(=O)Nc1cccc(C(C)=O)c1           C=C[CH]C(=O)Nc1cccc(C(C)=O)c1 + [H]           85.7
ethynyl          C#CCC(=O)Nc1cccc(C(C)=O)c1           C#C[CH]C(=O)Nc1cccc(C(C)=O)c1 + [H]           86.3
mercapto         CC(=O)c1cccc(NC(=O)CS)c1             CC(=O)c1cccc(NC(=O)[CH]S)c1 + [H]             86.5
methoxy          COCC(=O)Nc1cccc(C(C)=O)c1            CO[CH]C(=O)Nc1cccc(C(C)=O)c1 + [H]            88.7
methylthio       CSCC(=O)Nc1cccc(C(C)=O)c1            CS[CH]C(=O)Nc1cccc(C(C)=O)c1 + [H]            89.2
formyl           CC(=O)c1cccc(NC(=O)CC=O)c1           CC(=O)c1cccc(NC(=O)[CH]C=O)c1 + [H]           89.6
dimethylamino    CC(=O)c1cccc(NC(=O)CN(C)C)c1         CC(=O)c1cccc(NC(=O)[CH]N(C)C)c1 + [H]         89.6
acetyl           CC(=O)CC(=O)Nc1cccc(C(C)=O)c1        CC(=O)[CH]C(=O)Nc1cccc(C(C)=O)c1 + [H]        90.7
cyclopropyl      CC(=O)c1cccc(NC(=O)CC2CC2)c1         CC(=O)c1cccc(NC(=O)[CH]C2CC2)c1 + [H]         91.1
cyano            CC(=O)c1cccc(NC(=O)CC#N)c1           CC(=O)c1cccc(NC(=O)[CH]C#N)c1 + [H]           91.1
acetoxy          CC(=O)OCC(=O)Nc1cccc(C(C)=O)c1       CC(=O)O[CH]C(=O)Nc1cccc(C(C)=O)c1 + [H]       92.1
methoxycarbonyl  COC(=O)CC(=O)Nc1cccc(C(C)=O)c1       COC(=O)[CH]C(=O)Nc1cccc(C(C)=O)c1 + [H]       92.1
carboxy          CC(=O)c1cccc(NC(=O)CC(=O)O)c1        CC(=O)c1cccc(NC(=O)[CH]C(=O)O)c1 + [H]        92.3
carbamoyl        CC(=O)c1cccc(NC(=O)CC(N)=O)c1        CC(=O)c1cccc(NC(=O)[CH]C(N)=O)c1 + [H]        92.4
chloro           CC(=O)c1cccc(NC(=O)CCl)c1            CC(=O)c1cccc(NC(=O)[CH]Cl)c1 + [H]            92.8
methyl           CCC(=O)Nc1cccc(C(C)=O)c1             C[CH]C(=O)Nc1cccc(C(C)=O)c1 + [H]             92.9
ethyl            CCCC(=O)Nc1cccc(C(C)=O)c1            CC[CH]C(=O)Nc1cccc(C(C)=O)c1 + [H]            93.6
bromo            CC(=O)c1cccc(NC(=O)CBr)c1            CC(=O)c1cccc(NC(=O)[CH]Br)c1 + [H]            93.8
isopropyl        CC(=O)c1cccc(NC(=O)CC(C)C)c1         CC(=O)c1cccc(NC(=O)[CH]C(C)C)c1 + [H]         94.0
tert-butyl       CC(=O)c1cccc(NC(=O)CC(C)(C)C)c1      CC(=O)c1cccc(NC(=O)[CH]C(C)(C)C)c1 + [H]      94.5
fluoro           CC(=O)c1cccc(NC(=O)CF)c1             CC(=O)c1cccc(NC(=O)[CH]F)c1 + [H]             95.1
nitro            CC(=O)c1cccc(NC(=O)C[N+](=O)[O-])c1  CC(=O)c1cccc(NC(=O)[CH][N+](=O)[O-])c1 + [H]  95.3
hydroxymethyl    CC(=O)c1cccc(NC(=O)CCO)c1            CC(=O)c1cccc(NC(=O)[CH]CO)c1 + [H]            95.7
aminomethyl      CC(=O)c1cccc(NC(=O)CCN)c1            CC(=O)c1cccc(NC(=O)[CH]CN)c1 + [H]            95.8
H                CC(=O)Nc1cccc(C(C)=O)c1              [CH2]C(=O)Nc1cccc(C(C)=O)c1 + [H]             98.0
methylsulfonyl   CC(=O)c1cccc(NC(=O)CS(C)(=O)=O)c1    CC(=O)c1cccc(NC(=O)[CH]S(C)(=O)=O)c1 + [H]    99.7
trifluoromethyl  CC(=O)c1cccc(NC(=O)CC(F)(F)F)c1      CC(=O)c1cccc(NC(=O)[CH]C(F)(F)F)c1 + [H]      99.9